# Calculated bonds broken and formed (isolated molecules, 298.15 K, bond dissociation enthalpies in kJ/mol, machine-learned potential, ±2 kJ/mol)

C#CC1NCC1CO + ClCl -> C#CC1(Cl)NCC1CO + Cl; broken C-H in C#CC1NCC1CO 344.5, Cl-Cl in ClCl 242.0; formed C-Cl in C#CC1(Cl)NCC1CO 287.0, H-Cl in Cl 431.1; ΔH 586.5 - 718.1 = -131.6 kJ/mol